Conformers, computed (gas phase, atoms numbered as in the SMILES, hydrogens last, from a machine-learned potential, ±0.4 kJ/mol)

**CC#CCC(=O)CN(C)C**

| conformer | shape | ΔE (kJ/mol) |
| --- | --- | --- |
| 1 | C3-C4-C5-O6 -125°; C4-C5-C7-N8 48°; C5-C7-N8-C9 -165° | 0.00 |
| 2 | C3-C4-C5-O6 -122°; C4-C5-C7-N8 50°; C5-C7-N8-C9 -166° | 0.07 |
| 3 | C3-C4-C5-O6 2°; C4-C5-C7-N8 46°; C5-C7-N8-C9 -169° | 3.29 |
| 4 | C3-C4-C5-O6 3°; C4-C5-C7-N8 47°; C5-C7-N8-C9 -169° | 3.30 |
| 5 | C3-C4-C5-O6 115°; C4-C5-C7-N8 175°; C5-C7-N8-C9 -64° | 5.65 |

**CC#CCC(=O)CNC(C)=O**

| conformer | shape | ΔE (kJ/mol) |
| --- | --- | --- |
| 1 | C3-C4-C5-O6 163°; C4-C5-C7-N8 -176°; C5-C7-N8-C9 -172°; C7-N8-C9-C10 177° | 0.00 |
| 2 | C3-C4-C5-O6 -141°; C4-C5-C7-N8 160°; C5-C7-N8-C9 -69°; C7-N8-C9-C10 168° | 4.91 |
| 3 | C3-C4-C5-O6 -114°; C4-C5-C7-N8 -5°; C5-C7-N8-C9 79°; C7-N8-C9-C10 -174° | 7.70 |
| 4 | C3-C4-C5-O6 -114°; C4-C5-C7-N8 -4°; C5-C7-N8-C9 81°; C7-N8-C9-C10 -177° | 7.75 |
| 5 | C3-C4-C5-O6 15°; C4-C5-C7-N8 -162°; C5-C7-N8-C9 78°; C7-N8-C9-C10 -168° | 10.77 |

**CC#CCC(=O)Cc1ccc(C(F)(F)F)cc1**

| conformer | shape | ΔE (kJ/mol) |
| --- | --- | --- |
| 1 | C3-C4-C5-O6 137°; C4-C5-C7-C8 -64°; C5-C7-C8-C9 104°; C10-C11-C12-F13 95° | 0.00 |
| 2 | C3-C4-C5-O6 137°; C4-C5-C7-C8 -64°; C5-C7-C8-C9 -74°; C10-C11-C12-F13 89° | 0.03 |
| 3 | C3-C4-C5-O6 137°; C4-C5-C7-C8 -63°; C5-C7-C8-C9 103°; C10-C11-C12-F13 93° | 0.05 |
| 4 | C3-C4-C5-O6 138°; C4-C5-C7-C8 -64°; C5-C7-C8-C9 104°; C10-C11-C12-F13 -97° | 0.07 |
| 5 | C3-C4-C5-O6 137°; C4-C5-C7-C8 97°; C5-C7-C8-C9 -123°; C10-C11-C12-F13 151° | 2.08 |